Binding of pairs of molecules, computed (isolated molecules, best geometry found, against the relaxed molecules far apart, ±0.1 kcal/mol):

| pair | interaction energy (kcal/mol) | closest contact |
| --- | --- | --- |
| C=CCC=S with water (O) | -4.9 | H···H 2.36 Å |
| C[C@@H](N)N=O with trimethylamine (CN(C)C) | -6.0 | H···N 2.11 Å |